**Bond dissociation enthalpies, calculated (isolated molecules, 298.15 K, some bonds left out, machine-learned potential, ±0.5 kcal/mol)**

CC(=O)NC1CCCC(O)N1:

bond: radicals formed | bond dissociation enthalpy (kcal/mol)
- C-C: [CH3] (methyl radical) + O=[C]NC1CCCC(O)N1 | 88.2
- C-N: CC([NH])=O + OC1CCC[CH]N1 | 91.6
- C-H: CC(=O)N[C]1CCCC(O)N1 + [H] (hydrogen atom) | 92.2
- C-H: CC(=O)NC1CCC[C](O)N1 + [H] (hydrogen atom) | 93.1
- C-O: CC(=O)NC1CCC[CH]N1 + [OH] (hydroxyl radical) | 93.7
- N-H: CC(=O)NC1CCCC(O)[N]1 + [H] (hydrogen atom) | 94.7
- C-N: C[C]=O (acetyl radical) + [NH]C1CCCC(O)N1 | 96.8
- C-H: [CH2]C(=O)NC1CCCC(O)N1 + [H] (hydrogen atom) | 98.4
- C-H: CC(=O)NC1C[CH]CC(O)N1 + [H] (hydrogen atom) | 99.0
- C-H: CC(=O)NC1CC[CH]C(O)N1 + [H] (hydrogen atom) | 101.0
- O-H: CC(=O)NC1CCCC([O])N1 + [H] (hydrogen atom) | 106.1

Cc1cnccc1C(N)=O:

- C-H: [CH2]c1cnccc1C(N)=O + [H] (hydrogen atom) | 90.2
- C-C: Cc1[c]ccnc1 + N[C]=O | 97.9
- C-N: Cc1cnccc1[C]=O + [NH2] (amino radical) | 98.2
- C-C: [CH3] (methyl radical) + NC(=O)c1[c]cncc1 | 101.5
- C-H: Cc1[c]nccc1C(N)=O + [H] (hydrogen atom) | 107.5
- C-H: Cc1cn[c]cc1C(N)=O + [H] (hydrogen atom) | 107.7
- N-H: Cc1cnccc1C([NH])=O + [H] (hydrogen atom) | 111.3
- C-H: Cc1cnc[c]c1C(N)=O + [H] (hydrogen atom) | 111.4

CCN(C=O)CC(=O)OC:

- C-C: [CH3] (methyl radical) + [CH2]N(C=O)CC(=O)OC | 84.3
- C-C: [CH2]N(C=O)CC + CO[C]=O | 85.3
- C-H: CCN([CH]C(=O)OC)C=O + [H] (hydrogen atom) | 86.0
- C-N: CC[N]C=O + [CH2]C(=O)OC | 88.8
- C-O: CCN(C=O)CC([O])=O + [CH3] (methyl radical) | 89.0
- C-H: C[CH]N(C=O)CC(=O)OC + [H] (hydrogen atom) | 94.0
- C-N: [CH2]C (ethyl radical) + COC(=O)C[N]C=O | 94.2
- C-H: CCN([C]=O)CC(=O)OC + [H] (hydrogen atom) | 95.1
- C-N: CC[N]CC(=O)OC + [CH]=O (formyl radical) | 95.4
- C-H: [CH2]OC(=O)CN(C=O)CC + [H] (hydrogen atom) | 99.8
- C-O: CCN(C=O)C[C]=O + C[O] (methoxy radical) | 100.5
- C-H: [CH2]CN(C=O)CC(=O)OC + [H] (hydrogen atom) | 101.6

NC(=O)CC=CBr:

- C-C: N[C]=O + [CH2]C=CBr | 71.9
- C-Br: [CH]=CCC(N)=O + [Br] (bromine atom) | 81.6
- C-H: NC(=O)[CH]C=CBr + [H] (hydrogen atom) | 82.7
- C-C: [CH2]C(N)=O + [CH]=CBr | 97.4
- C-N: [NH2] (amino radical) + O=[C]CC=CBr | 99.6
- C-H: NC(=O)C[C]=CBr + [H] (hydrogen atom) | 106.8
- C-H: NC(=O)CC=[C]Br + [H] (hydrogen atom) | 109.2
- N-H: [NH]C(=O)CC=CBr + [H] (hydrogen atom) | 114.1

O=[N+]([O-])c1cc2ccc(S)cc2o1:

- C-N: O=[N+][O-] + Sc1ccc2c[c]oc2c1 | 74.9
- S-H: O=[N+]([O-])c1cc2ccc([S])cc2o1 + [H] (hydrogen atom) | 80.5
- C-S: O=[N+]([O-])c1cc2cc[c]cc2o1 + [SH] (sulfanyl radical) | 87.9
- C-H: O=[N+]([O-])c1cc2c[c]c(S)cc2o1 + [H] (hydrogen atom) | 113.7
- C-H: O=[N+]([O-])c1cc2[c]cc(S)cc2o1 + [H] (hydrogen atom) | 114.2
- C-H: O=[N+]([O-])c1cc2ccc(S)[c]c2o1 + [H] (hydrogen atom) | 115.9
- C-H: O=[N+]([O-])c1[c]c2ccc(S)cc2o1 + [H] (hydrogen atom) | 122.2